Conformers (calculated, gas phase, atoms numbered as in the SMILES, hydrogens last, ±0.1 kcal/mol)

CCOc1c(OC(F)(F)F)cc([C@@H](O)NC(C)=O)nc1F:

conformer  shape                                                                                                                            relative energy (kcal/mol)
1          C1-C2-O3-C4 177°; C2-O3-C4-C5 104°; C4-C5-O6-C7 178°; C5-O6-C7-F8 -60°; C11-C12-C13-O14 30°; hydrogen bond O14-H···O18 2.05 Å    0.00
2          C1-C2-O3-C4 -177°; C2-O3-C4-C5 89°; C4-C5-O6-C7 178°; C5-O6-C7-F8 61°; C11-C12-C13-O14 27°; hydrogen bond O14-H···O18 2.04 Å     0.01
3          C1-C2-O3-C4 180°; C2-O3-C4-C5 93°; C4-C5-O6-C7 100°; C5-O6-C7-F8 -175°; C11-C12-C13-O14 31°; hydrogen bond O14-H···O18 2.06 Å    0.57
4          C1-C2-O3-C4 178°; C2-O3-C4-C5 105°; C4-C5-O6-C7 -176°; C5-O6-C7-F8 178°; C11-C12-C13-O14 173°; hydrogen bond O14-H···N19 1.96 Å  1.86
5          C1-C2-O3-C4 -158°; C2-O3-C4-C5 130°; C4-C5-O6-C7 99°; C5-O6-C7-F8 -174°; C11-C12-C13-O14 162°; hydrogen bond O14-H···N19 2.00 Å  2.89

CCOc1c(OC(F)(F)F)ccnc1CNC(C)=O:

conformer  shape                                                                                        relative energy (kcal/mol)
1          C1-C2-O3-C4 179°; C2-O3-C4-C5 79°; C4-C5-O6-C7 101°; C5-O6-C7-F8 67°; N13-C14-C15-N16 -50°   0.00
2          C1-C2-O3-C4 -177°; C2-O3-C4-C5 -79°; C4-C5-O6-C7 -180°; C5-O6-C7-F8 61°; N13-C14-C15-N16 3°  0.47
3          C1-C2-O3-C4 -152°; C2-O3-C4-C5 -59°; C4-C5-O6-C7 174°; C5-O6-C7-F8 64°; N13-C14-C15-N16 2°   0.98
4          C1-C2-O3-C4 74°; C2-O3-C4-C5 68°; C4-C5-O6-C7 100°; C5-O6-C7-F8 -55°; N13-C14-C15-N16 0°     1.19

CCOc1c(O[C@@H](NC)[C@@H]2CCCOCC2)ccnc1Br:

conformer  shape                                                                                     relative energy (kcal/mol)
1          C1-C2-O3-C4 175°; C2-O3-C4-C5 96°; C4-C5-O6-C7 52°; C5-O6-C7-N8 113°; O6-C7-N8-C9 -63°    0.00
2          C1-C2-O3-C4 180°; C2-O3-C4-C5 -83°; C4-C5-O6-C7 -159°; C5-O6-C7-N8 63°; O6-C7-N8-C9 57°   1.33
3          C1-C2-O3-C4 175°; C2-O3-C4-C5 92°; C4-C5-O6-C7 71°; C5-O6-C7-N8 67°; O6-C7-N8-C9 61°      1.58
4          C1-C2-O3-C4 -178°; C2-O3-C4-C5 86°; C4-C5-O6-C7 174°; C5-O6-C7-N8 160°; O6-C7-N8-C9 -64°  2.54
5          C1-C2-O3-C4 64°; C2-O3-C4-C5 -105°; C4-C5-O6-C7 -52°; C5-O6-C7-N8 116°; O6-C7-N8-C9 58°   2.80

CCOc1c(O[C@@H](NC)[C@H]2CCCOCC2)ccnc1Br:

conformer  shape                                                                                   relative energy (kcal/mol)
1          C1-C2-O3-C4 174°; C2-O3-C4-C5 95°; C4-C5-O6-C7 51°; C5-O6-C7-N8 106°; O6-C7-N8-C9 -65°  0.00
2          C1-C2-O3-C4 178°; C2-O3-C4-C5 89°; C4-C5-O6-C7 33°; C5-O6-C7-N8 48°; O6-C7-N8-C9 55°    0.27
3          C1-C2-O3-C4 -70°; C2-O3-C4-C5 103°; C4-C5-O6-C7 39°; C5-O6-C7-N8 41°; O6-C7-N8-C9 57°   1.36
4          C1-C2-O3-C4 -176°; C2-O3-C4-C5 84°; C4-C5-O6-C7 167°; C5-O6-C7-N8 76°; O6-C7-N8-C9 67°  1.81
5          C1-C2-O3-C4 -176°; C2-O3-C4-C5 85°; C4-C5-O6-C7 68°; C5-O6-C7-N8 71°; O6-C7-N8-C9 58°   3.28